Bond strengths (computed, gas phase, 298.15 K, some bonds left out, ±0.03 eV):

CC(=O)Nc1ccc(CN)nc1

| bond | radicals formed | bond dissociation enthalpy (eV) |
| --- | --- | --- |
| C-N | [CH2]c1ccc(NC(C)=O)cn1 + [NH2] (amino radical) | 3.213 |
| C-N | C[C]=O (acetyl radical) + [NH]c1ccc(CN)nc1 | 3.595 |
| C-C | [CH3] (methyl radical) + NCc1ccc(N[C]=O)cn1 | 3.836 |
| C-C | CC(=O)Nc1cc[c]nc1 + [CH2]N | 4.046 |
| N-H | CC(=O)[N]c1ccc(CN)nc1 + [H] (hydrogen atom) | 4.178 |
| C-H | [CH2]C(=O)Nc1ccc(CN)nc1 + [H] (hydrogen atom) | 4.273 |
| N-H | CC(=O)Nc1ccc(C[NH])nc1 + [H] (hydrogen atom) | 4.336 |
| C-H | CC(=O)Nc1[c]nc(CN)cc1 + [H] (hydrogen atom) | 4.580 |
| C-N | CC([NH])=O + NCc1cc[c]cn1 | 4.779 |
| C-H | CC(=O)Nc1c[c]c(CN)nc1 + [H] (hydrogen atom) | 4.888 |
| C-H | CC(=O)Nc1[c]cc(CN)nc1 + [H] (hydrogen atom) | 4.896 |

CC(=O)Nc1ccc(Cc2ccccc2)cn1

| bond | radicals formed | bond dissociation enthalpy (eV) |
| --- | --- | --- |
| C-H | CC(=O)Nc1ccc([CH]c2ccccc2)cn1 + [H] (hydrogen atom) | 3.587 |
| C-N | C[C]=O (acetyl radical) + [NH]c1ccc(Cc2ccccc2)cn1 | 3.758 |
| C-C | [CH3] (methyl radical) + O=[C]Nc1ccc(Cc2ccccc2)cn1 | 3.836 |
| C-C | [CH2]c1ccc(NC(C)=O)nc1 + [c]1ccccc1 (phenyl radical) | 3.920 |
| C-C | CC(=O)Nc1cc[c]cn1 + [CH2]c1ccccc1 (benzyl radical) | 4.003 |
| C-H | [CH2]C(=O)Nc1ccc(Cc2ccccc2)cn1 + [H] (hydrogen atom) | 4.247 |
| N-H | CC(=O)[N]c1ccc(Cc2ccccc2)cn1 + [H] (hydrogen atom) | 4.489 |
| C-H | CC(=O)Nc1ccc(Cc2ccccc2)[c]n1 + [H] (hydrogen atom) | 4.680 |
| C-N | CC([NH])=O + [c]1ccc(Cc2ccccc2)cn1 | 4.808 |
| C-H | CC(=O)Nc1ccc(Cc2c[c]ccc2)cn1 + [H] (hydrogen atom) | 4.881 |
| C-H | CC(=O)Nc1ccc(Cc2[c]cccc2)cn1 + [H] (hydrogen atom) | 4.882 |
| C-H | CC(=O)Nc1c[c]c(Cc2ccccc2)cn1 + [H] (hydrogen atom) | 4.883 |
| C-H | CC(=O)Nc1ccc(Cc2cc[c]cc2)cn1 + [H] (hydrogen atom) | 4.898 |
| C-H | CC(=O)Nc1[c]cc(Cc2ccccc2)cn1 + [H] (hydrogen atom) | 4.945 |

CC(=O)Nc1ccc(Cc2ccccc2)nc1

| bond | radicals formed | bond dissociation enthalpy (eV) |
| --- | --- | --- |
| C-H | CC(=O)Nc1ccc([CH]c2ccccc2)nc1 + [H] (hydrogen atom) | 3.523 |
| C-N | C[C]=O (acetyl radical) + [NH]c1ccc(Cc2ccccc2)nc1 | 3.589 |
| C-C | CC(=O)Nc1cc[c]nc1 + [CH2]c1ccccc1 (benzyl radical) | 3.827 |
| C-C | [CH3] (methyl radical) + O=[C]Nc1ccc(Cc2ccccc2)nc1 | 3.831 |
| C-C | [CH2]c1ccc(NC(C)=O)cn1 + [c]1ccccc1 (phenyl radical) | 3.945 |
| N-H | CC(=O)[N]c1ccc(Cc2ccccc2)nc1 + [H] (hydrogen atom) | 4.159 |
| C-H | [CH2]C(=O)Nc1ccc(Cc2ccccc2)nc1 + [H] (hydrogen atom) | 4.248 |
| C-H | CC(=O)Nc1[c]nc(Cc2ccccc2)cc1 + [H] (hydrogen atom) | 4.585 |
| C-N | CC([NH])=O + [c]1ccc(Cc2ccccc2)nc1 | 4.776 |
| C-H | CC(=O)Nc1ccc(Cc2c[c]ccc2)nc1 + [H] (hydrogen atom) | 4.871 |
| C-H | CC(=O)Nc1ccc(Cc2[c]cccc2)nc1 + [H] (hydrogen atom) | 4.876 |
| C-H | CC(=O)Nc1c[c]c(Cc2ccccc2)nc1 + [H] (hydrogen atom) | 4.888 |
| C-H | CC(=O)Nc1ccc(Cc2cc[c]cc2)nc1 + [H] (hydrogen atom) | 4.890 |
| C-H | CC(=O)Nc1[c]cc(Cc2ccccc2)nc1 + [H] (hydrogen atom) | 4.910 |